# Enthalpies of isomers of C16H30N4OS (calculated, isolated molecules, 298.15 K, from a machine-learned potential, ±4 kJ/mol)

isomer: ΔH relative to the lowest isomer listed (kJ/mol)
- N[C@@]12CS[C@@H](CCC[C@@H]3CC[C@H]4NCN[C@]4(NO)C3)C[C@@H]1C2: 64
- N[C@@H]1C[C@H]2CC[C@@H](S)[C@@H]2[C@H]([C@H](/C=N/O)CC2CNCNC2)C1: 0
- CNc1c(N(C)C)sc(COC2CCCC2)c1N(C)CCN: 13